**Isomers, computed (isolated molecules, 298.15 K)**

C15H18F3NOS2 (±1.3 kJ/mol):

{"isomer": "C[C@@]1(C=O)NC[C@@H](C#C[C@@H]2[C@H]3CC[C@@H]3S[C@H]2C(F)(F)F)CS1", "enthalpy_above_the_lowest_of_these_kj_per_mol": 1.4}
{"isomer": "C[C@@]1(C=O)NC[C@@H](C#C[C@H]2[C@H]3CC[C@@H]3S[C@@H]2C(F)(F)F)CS1", "enthalpy_above_the_lowest_of_these_kj_per_mol": 0.0}

C11H13NO5 (±3 kJ/mol):

{"isomer": "COC[C@@H](OC(C)=O)c1ccc([N+](=O)[O-])cc1", "enthalpy_above_the_lowest_of_these_kj_per_mol": 306.1}
{"isomer": "C[C@@H](COc1ccccc1)OC(=O)C[N+](=O)[O-]", "enthalpy_above_the_lowest_of_these_kj_per_mol": 305.1}
{"isomer": "COc1ccc([C@@H](C[N+](=O)[O-])OC(C)=O)cc1", "enthalpy_above_the_lowest_of_these_kj_per_mol": 289.5}
{"isomer": "O=C(O)[C@@H](CCO)Cc1ccc([N+](=O)[O-])cc1", "enthalpy_above_the_lowest_of_these_kj_per_mol": 232.1}
{"isomer": "CCc1cc(NO)cc(C(=O)OC(=O)OC)c1", "enthalpy_above_the_lowest_of_these_kj_per_mol": 128.4}
{"isomer": "COc1ccc(COC(=O)OCC(N)=O)cc1", "enthalpy_above_the_lowest_of_these_kj_per_mol": 0.0}